**Geometry and vibrations (computed, gas phase, Å, at the energy minimum)**

C=C(C)c1cccc(-c2ccc(N)cc2)c1, C15H15N:

31
C=C(C)c1cccc(-c2ccc(N)cc2)c1
H 0.95 2.19 3.32
H -0.34 -2.05 -0.58
H -1.44 2.63 2.93
C 1.37 -2.64 -1.72
H 2.20 0.68 1.83
C 2.69 -2.35 -2.08
C -0.84 0.51 0.36
C 3.29 -1.19 -1.57
H 4.38 -3.13 -2.89
H -2.92 2.06 -1.12
H -4.90 2.05 1.79
H 3.06 0.54 -0.35
H -1.33 0.06 -0.50
H 3.06 -4.12 -3.00
C -3.85 1.86 1.98
C -0.91 1.95 2.28
H 0.90 -3.53 -2.10
C 0.68 -1.79 -0.87
C 2.58 -0.35 -0.72
C -1.57 1.34 1.21
N 3.38 -3.17 -2.98
C 1.26 -0.63 -0.35
C -3.02 1.58 0.97
C -3.52 1.46 -0.44
C 0.52 0.26 0.56
H -4.56 1.79 -0.50
C 0.44 1.71 2.49
C 1.15 0.87 1.64
H 4.30 -0.95 -1.85
H -3.48 0.43 -0.79
H -3.52 1.90 3.01

Harmonic vibrations (cm^-1): 36, 48, 66, 86, 144, 175, 208, 231, 274, 276, 309, 356, 372, 388, 418, 427, 490, 499, 531, 539, 574, 612, 637, 652, 694, 705, 735, 749, 808, 816, 830, 847, 854, 911, 916, 926, 953, 958, 974, 994, 1015, 1023, 1031, 1064, 1070, 1093, 1116, 1144, 1146, 1190, 1201, 1280, 1302, 1307, 1323, 1345, 1358, 1359, 1415, 1426, 1452, 1475, 1491, 1504, 1523, 1562, 1621, 1632, 1648, 1657, 1674, 1683, 3036, 3098, 3131, 3150, 3170, 3170, 3179, 3187, 3190, 3192, 3194, 3204, 3239, 3566, 3668
Zero-point energy: 679.0 kJ/mol
Entropy at 298.15 K (vibrations below 60 cm^-1 counted as 60): 494.9 J/(mol K)
Rotational constants (GHz): 1.277, 0.252, 0.219

O/C=C\c1cccc(Cc2ccccc2)c1, C15H14O:

30
O/C=C\c1cccc(Cc2ccccc2)c1
C 0.65 0.63 -1.02
C 2.99 1.48 -0.81
H -2.31 -0.97 -1.57
C 2.42 -0.51 -2.18
C -2.33 0.73 2.57
C 1.50 -1.43 -2.66
C -2.15 -0.49 3.20
C -2.21 0.83 1.18
H -0.55 -2.07 -2.67
H -2.36 1.79 0.70
C -1.72 -1.51 1.06
H 1.83 -2.23 -3.30
H -2.13 0.77 -1.42
H 1.51 1.05 1.15
H 3.82 1.76 -1.45
C -0.28 -0.30 -1.48
C 2.00 0.53 -1.33
O 2.13 1.74 1.43
H 0.29 1.46 -0.42
C -1.91 -0.29 0.42
C -1.84 -1.62 2.44
C 0.15 -1.34 -2.30
C 3.00 1.99 0.43
H -2.57 1.61 3.15
C -1.73 -0.18 -1.08
H -1.48 -2.39 0.47
H -2.24 -0.57 4.27
H 3.78 2.67 0.75
H -1.70 -2.57 2.92
H 3.46 -0.59 -2.44

Harmonic vibrations (cm^-1): 9, 23, 42, 65, 109, 173, 195, 227, 283, 304, 362, 410, 432, 444, 470, 487, 534, 559, 586, 628, 642, 707, 717, 719, 753, 757, 779, 822, 840, 859, 906, 927, 932, 942, 956, 972, 988, 994, 1006, 1016, 1019, 1050, 1065, 1096, 1110, 1171, 1179, 1181, 1191, 1199, 1227, 1230, 1257, 1302, 1334, 1341, 1351, 1363, 1368, 1444, 1466, 1484, 1492, 1523, 1532, 1628, 1633, 1650, 1654, 1696, 3042, 3089, 3156, 3169, 3169, 3174, 3183, 3186, 3187, 3195, 3200, 3208, 3218, 3767
Zero-point energy: 650.5 kJ/mol
Entropy at 298.15 K (vibrations below 60 cm^-1 counted as 60): 487.5 J/(mol K)
Rotational constants (GHz): 0.770, 0.383, 0.292

C#C[C@H]1C=CC2=CC=C[C@@H]21, C10H8:

18
C#C[C@H]1C=CC2=CC=C[C@@H]21
C -0.03 -0.84 -1.69
C 2.08 -0.06 -1.13
C -3.18 -0.47 1.48
C 0.04 1.08 1.54
C -2.16 -0.00 1.03
H -0.31 1.65 2.39
H -1.16 1.34 -0.21
C 1.32 0.83 1.22
H -4.08 -0.87 1.87
C 1.35 0.05 -0.00
C 1.22 -0.63 -2.17
H -0.85 -1.29 -2.22
H 3.09 0.30 -1.30
C -0.02 -0.51 -0.23
H 2.18 1.19 1.77
H 1.55 -0.86 -3.18
H -0.12 -1.44 0.33
C -0.92 0.54 0.49

Harmonic vibrations (cm^-1): 91, 122, 206, 238, 357, 416, 480, 516, 550, 631, 647, 651, 659, 707, 742, 758, 843, 865, 904, 946, 948, 960, 986, 1009, 1049, 1082, 1117, 1137, 1175, 1198, 1236, 1266, 1320, 1330, 1362, 1384, 1550, 1588, 1649, 2173, 3016, 3038, 3205, 3207, 3222, 3228, 3233, 3463
Zero-point energy: 373.6 kJ/mol
Entropy at 298.15 K (vibrations below 60 cm^-1 counted as 60): 368.3 J/(mol K)
Rotational constants (GHz): 2.734, 1.138, 0.836

C=C(CO/C=C\N)B(O)O, C5H10BNO3:

20
C=C(CO/C=C\N)B(O)O
C -0.65 -1.10 0.46
H -3.36 0.99 -0.08
H 3.02 -1.47 -0.13
C 2.15 -0.42 -1.63
N 3.27 -0.91 -0.93
O -1.95 2.36 1.61
O 0.23 1.51 1.76
H 2.33 -0.03 -2.61
B -1.05 1.38 1.33
O 0.72 -0.77 0.19
H -0.63 -1.59 1.43
C -1.53 0.13 0.50
C 0.93 -0.33 -1.10
H 3.94 -1.38 -1.52
H -1.01 -1.81 -0.29
C -2.70 0.14 -0.14
H -3.03 -0.71 -0.74
H -1.54 3.09 2.08
H 0.10 0.13 -1.61
H 0.79 0.80 1.42

Harmonic vibrations (cm^-1): 26, 59, 73, 101, 171, 200, 255, 297, 330, 348, 399, 456, 534, 544, 582, 644, 678, 696, 727, 732, 744, 773, 886, 951, 978, 986, 1028, 1051, 1074, 1102, 1120, 1202, 1246, 1296, 1318, 1377, 1389, 1422, 1446, 1465, 1503, 1650, 1673, 1744, 3031, 3096, 3125, 3207, 3225, 3229, 3554, 3663, 3750, 3859
Zero-point energy: 424.8 kJ/mol
Entropy at 298.15 K (vibrations below 60 cm^-1 counted as 60): 434.8 J/(mol K)
Rotational constants (GHz): 2.379, 0.719, 0.623

F/C=C/[C@H]1CCCCO[C@H]1Br, C8H12BrFO:

23
F/C=C/[C@H]1CCCCO[C@H]1Br
H -1.25 -2.89 0.07
H -1.34 0.07 -1.94
C 0.26 -1.90 1.23
H 0.70 -2.76 1.74
H 1.99 -1.00 0.29
C -0.12 3.07 -1.47
H 0.40 -3.17 -0.50
C 0.05 0.81 -0.49
H -0.56 -1.55 1.86
Br -2.58 -0.28 0.16
C 0.65 0.58 0.90
C -0.95 -0.24 -0.97
H -1.35 2.46 0.09
F -0.64 4.30 -1.56
H 1.39 1.37 1.05
H -0.13 0.73 1.65
O -0.40 -1.49 -1.16
H 0.68 2.91 -2.19
C 1.29 -0.78 1.10
C -0.55 2.18 -0.59
H 0.86 0.74 -1.22
C -0.28 -2.43 -0.09
H 1.88 -0.74 2.02

Harmonic vibrations (cm^-1): 56, 72, 122, 150, 155, 187, 243, 260, 308, 325, 384, 418, 440, 512, 548, 619, 739, 784, 822, 839, 877, 913, 946, 972, 981, 1035, 1082, 1104, 1136, 1142, 1150, 1187, 1214, 1236, 1254, 1272, 1304, 1311, 1327, 1357, 1362, 1375, 1386, 1407, 1420, 1430, 1488, 1493, 1502, 1513, 1725, 3009, 3030, 3032, 3040, 3050, 3079, 3081, 3087, 3113, 3116, 3186, 3206
Zero-point energy: 501.9 kJ/mol
Entropy at 298.15 K (vibrations below 60 cm^-1 counted as 60): 441.7 J/(mol K)
Rotational constants (GHz): 1.029, 0.554, 0.423

C=C(C)c1cc(C(F)(F)F)n[nH]1, C7H7F3N2:

19
C=C(C)c1cc(C(F)(F)F)n[nH]1
C 1.65 -1.02 0.06
H -0.26 -1.86 0.83
F 3.20 -2.51 -0.87
H 0.90 1.76 -0.93
H -2.47 -0.87 0.91
H -1.38 2.22 -1.59
C -1.66 2.18 -0.54
C -0.20 0.18 -0.03
F 3.67 -1.68 1.05
H -3.55 0.58 0.55
H -1.02 2.88 0.01
N 2.01 0.13 -0.50
C 2.66 -2.09 0.27
C -2.57 0.13 0.52
C 0.28 -1.05 0.37
F 2.09 -3.15 0.86
H -2.68 2.53 -0.45
N 0.88 0.84 -0.54
C -1.53 0.79 0.01

Harmonic vibrations (cm^-1): 12, 34, 104, 120, 205, 224, 229, 286, 399, 410, 421, 483, 489, 557, 590, 592, 625, 656, 739, 760, 760, 828, 917, 937, 984, 1020, 1031, 1070, 1103, 1180, 1198, 1200, 1245, 1301, 1312, 1413, 1445, 1447, 1485, 1496, 1511, 1541, 1609, 1690, 3028, 3088, 3140, 3159, 3250, 3284, 3672
Zero-point energy: 360.6 kJ/mol
Entropy at 298.15 K (vibrations below 60 cm^-1 counted as 60): 432.5 J/(mol K)
Rotational constants (GHz): 2.390, 0.481, 0.431